**Proton affinities, computed (gas phase, 298.15 K, from a machine-learned potential, ±2 kJ/mol)**

**CP(C)(=O)c1cccc(OC(F)(F)F)c1**

ion formed                        atom  proton affinity (kJ/mol)
CP(C)(=[OH+])c1cccc(OC(F)(F)F)c1  O     916.8
CP(C)(=O)c1cccc([OH+]C(F)(F)F)c1  O     695.6

**CP(C)(=O)c1cccc(S(C)(=O)=O)c1**

ion formed                         atom  proton affinity (kJ/mol)
CP(C)(=[OH+])c1cccc(S(C)(=O)=O)c1  O     911.7
CP(C)(=O)c1cccc(S(C)(=O)=[OH+])c1  O     830.6

**CP(C)(=O)c1cccc([N+](=O)[O-])c1**

ion formed                           atom  proton affinity (kJ/mol)
CP(C)(=[OH+])c1cccc([N+](=O)[O-])c1  O     900.2

**CP(C)(=O)c1cccc([SiH3])c1**

ion formed                     atom  proton affinity (kJ/mol)
CP(C)(=[OH+])c1cccc([SiH3])c1  O     931.9